Calculated conformers (gas phase, atoms numbered as in the SMILES, hydrogens last, ±0.1 kcal/mol):

CN[C@@]12C[C@@H](Br)C[C@@H](Cl)[C@H]1CCC[C@H](Cl)[C@@H]2C(=O)O:

conformer: shape | relative energy (kcal/mol)
1: C1-N2-C3-C4 57°; C14-C16-C17-O18 -67°; C16-C17-O19-H39 -178°; N2 on C3 axial; C16 on C3 equatorial; Br6 on C5 axial; Cl9 on C8 axial; C11 on C10 equatorial | 0.00
2: C1-N2-C3-C4 57°; C14-C16-C17-O18 117°; C16-C17-O19-H39 179°; N2 on C3 axial; C16 on C3 equatorial; Br6 on C5 axial; Cl9 on C8 axial; C11 on C10 equatorial | 2.67
3: C1-N2-C3-C4 75°; C14-C16-C17-O18 -95°; C16-C17-O19-H39 -178° | 2.99
4: C1-N2-C3-C4 74°; C14-C16-C17-O18 -120°; C16-C17-O19-H39 -4° | 3.70

CN(C)C[SiH2]CCO:

1: C1-N2-C4-Si5 165°; N2-C4-Si5-C6 -61°; C4-Si5-C6-C7 59°; Si5-C6-C7-O8 -71°; C6-C7-O8-H23 65°; hydrogen bond O8-H···N2 1.86 Å | 0.00
2: C1-N2-C4-Si5 -173°; N2-C4-Si5-C6 44°; C4-Si5-C6-C7 36°; Si5-C6-C7-O8 -81°; C6-C7-O8-H23 47°; hydrogen bond O8-H···N2 1.87 Å | 1.08
3: C1-N2-C4-Si5 172°; N2-C4-Si5-C6 -44°; C4-Si5-C6-C7 -51°; Si5-C6-C7-O8 -178°; C6-C7-O8-H23 -177° | 5.04
4: C1-N2-C4-Si5 169°; N2-C4-Si5-C6 -52°; C4-Si5-C6-C7 71°; Si5-C6-C7-O8 -178°; C6-C7-O8-H23 -59° | 5.04
5: C1-N2-C4-Si5 70°; N2-C4-Si5-C6 53°; C4-Si5-C6-C7 -72°; Si5-C6-C7-O8 -178°; C6-C7-O8-H23 -177° | 5.08

CC(=O)[C@@H](S)c1ccccc1:

1: C1-C2-C4-S5 180°; C2-C4-S5-H16 -6°; C2-C4-C6-C7 -65° | 0.00
2: C1-C2-C4-S5 -80°; C2-C4-S5-H16 -55°; C2-C4-C6-C7 -90° | 0.14
3: C1-C2-C4-S5 -62°; C2-C4-S5-H16 67°; C2-C4-C6-C7 54° | 1.20
4: C1-C2-C4-S5 -63°; C2-C4-S5-H16 -178°; C2-C4-C6-C7 86° | 1.68
5: C1-C2-C4-S5 94°; C2-C4-S5-H16 -164°; C2-C4-C6-C7 116° | 2.16

O=C[C@@H](Cc1conn1)[C@@H](O)C#CCO:

1: O1-C2-C3-C4 -141°; C2-C3-C4-C5 73°; C3-C4-C5-C6 110°; C2-C3-C10-O11 68°; C3-C10-O11-H22 -67°; hydrogen bond O11-H···O1 2.13 Å | 0.00
2: O1-C2-C3-C4 7°; C2-C3-C4-C5 -98°; C3-C4-C5-C6 94°; C2-C3-C10-O11 51°; C3-C10-O11-H22 163°; hydrogen bond O15-H···N9 2.15 Å | 0.38
3: O1-C2-C3-C4 26°; C2-C3-C4-C5 80°; C3-C4-C5-C6 104°; C2-C3-C10-O11 -178°; C3-C10-O11-H22 173°; hydrogen bond O15-H···N8 2.18 Å | 1.08
4: O1-C2-C3-C4 10°; C2-C3-C4-C5 72°; C3-C4-C5-C6 -84°; C2-C3-C10-O11 -46°; C3-C10-O11-H22 179° | 1.82
5: O1-C2-C3-C4 -99°; C2-C3-C4-C5 -57°; C3-C4-C5-C6 122°; C2-C3-C10-O11 -63°; C3-C10-O11-H22 63°; hydrogen bond O11-H···O1 2.08 Å | 1.85

O=C[C@@H](Cc1conn1)[C@H](O)C#CCO:

1: O1-C2-C3-C4 11°; C2-C3-C4-C5 70°; C3-C4-C5-C6 -76°; C2-C3-C10-O11 71°; C3-C10-O11-H22 -164° | 0.00
2: O1-C2-C3-C4 3°; C2-C3-C4-C5 73°; C3-C4-C5-C6 -96°; C2-C3-C10-O11 -175°; C3-C10-O11-H22 85°; hydrogen bond O11-H···N9 2.16 Å | 1.26
3: O1-C2-C3-C4 9°; C2-C3-C4-C5 175°; C3-C4-C5-C6 91°; C2-C3-C10-O11 -75°; C3-C10-O11-H22 -83°; hydrogen bond O11-H···N9 2.25 Å; hydrogen bond O15-H···N8 2.29 Å | 1.36
4: O1-C2-C3-C4 -7°; C2-C3-C4-C5 -71°; C3-C4-C5-C6 88°; C2-C3-C10-O11 64°; C3-C10-O11-H22 -166° | 2.19
5: O1-C2-C3-C4 -3°; C2-C3-C4-C5 -72°; C3-C4-C5-C6 85°; C2-C3-C10-O11 63°; C3-C10-O11-H22 -168° | 2.58

COCNS(=O)(=O)c1cccc(N)c1:

1: C1-O2-C3-N4 63°; O2-C3-N4-S5 69°; C3-N4-S5-O6 38°; N4-S5-C8-C9 89°; C11-C12-N13-H24 157° | 0.00
2: C1-O2-C3-N4 70°; O2-C3-N4-S5 -126°; C3-N4-S5-O6 42°; N4-S5-C8-C9 90°; C11-C12-N13-H24 158° | 0.42
3: C1-O2-C3-N4 -69°; O2-C3-N4-S5 125°; C3-N4-S5-O6 -174°; N4-S5-C8-C9 87°; C11-C12-N13-H24 26° | 0.43
4: C1-O2-C3-N4 70°; O2-C3-N4-S5 -122°; C3-N4-S5-O6 -160°; N4-S5-C8-C9 78°; C11-C12-N13-H24 158° | 0.61